Deprotonation enthalpies (computed, isolated molecules, 298.15 K, ±0.02 eV)

O=C(NC(CO)CO)c1ccccc1:

ion formed: atom; deprotonation enthalpy (eV)
- O=C([N-]C(CO)CO)c1ccccc1: N; 14.765
- O=C(NC(C[O-])CO)c1ccccc1: O; 15.097

Fc1ncc[nH]1:

- Fc1ncc[n-]1: N; 14.752

ONc1cnc2[nH]ccc2c1:

- ONc1cnc2[n-]ccc2c1: N; 15.025
- O[N-]c1cnc2[nH]ccc2c1: N; 15.510
- [O-]Nc1cnc2[nH]ccc2c1: O; 15.675